Reaction thermochemistry (computed, gas phase, 298.15 K, ±0.8 kcal/mol)

reaction: heat of reaction (kcal/mol)
CC(=O)C1CC(N(C)C)C(NN)(NNCCc2nnsn2)C1 + hydrogen cyanide (C#N) -> CN(C)C1CC(C(C)(O)C#N)CC1(NN)NNCCc1nnsn1: -8.6
CC(=O)C1CC(N(C)C)C(NN)(NNCCc2nnsn2)C1 + hydroxylamine (NO) -> CC(=NO)C1CC(N(C)C)C(NN)(NNCCc2nnsn2)C1 + water (O): -5.5
CC(=O)C1CC(N(C)C)C(NN)(NNCCc2nnsn2)C1 + methylamine (CN) -> CN=C(C)C1CC(N(C)C)C(NN)(NNCCc2nnsn2)C1 + water (O): 1.4
CC(=O)C1CC(N(C)C)C(NN)(NNCCc2nnsn2)C1 + chlorine (ClCl) -> CC(=O)C1CC(N(C)C)C(NN)(NNC(Cl)Cc2nnsn2)C1 + hydrogen chloride (Cl): -28.2
CC(=O)C1CC(N(C)C)C(NN)(NNCCc2nnsn2)C1 + methanol (CO) -> COC(C)(O)C1CC(N(C)C)C(NN)(NNCCc2nnsn2)C1: -6.3
CC(=O)C1CC(N(C)C)C(NN)(NNCCc2nnsn2)C1 + chlorine (ClCl) -> CN(C)C1CC(C(=O)CCl)CC1(NN)NNCCc1nnsn1 + hydrogen chloride (Cl): -23.8
CC(=O)C1CC(N(C)C)C(NN)(NNCCc2nnsn2)C1 + hydrogen ([H][H]) -> CC(O)C1CC(N(C)C)C(NN)(NNCCc2nnsn2)C1: -11.4
CC(=O)C1CC(N(C)C)C(NN)(NNCCc2nnsn2)C1 + methane (C) -> ethane (CC) + CN(C)C1CC(C=O)CC1(NN)NNCCc1nnsn1: 7.2
COc1cccc(NCSC)c1 + chlorine (ClCl) -> COc1cc(Cl)cc(NCSC)c1 + hydrogen chloride (Cl): -30.1
COc1cccc(NCSC)c1 + chlorine (ClCl) -> CSCNc1cccc(OCCl)c1 + hydrogen chloride (Cl): -30.2
COc1cccc(NCSC)c1 + nitric acid (O[N+](=O)[O-]) -> COc1cc(NCSC)ccc1[N+](=O)[O-] + water (O): -26.0
COc1cccc(NCSC)c1 + chlorine (ClCl) -> COc1cccc(NC(Cl)SC)c1 + hydrogen chloride (Cl): -31.2
COc1cccc(NCSC)c1 + chlorine (ClCl) -> COc1cccc(NCSC)c1Cl + hydrogen chloride (Cl): -29.0
COc1cccc(NCSC)c1 + hydrogen peroxide (OO) -> COc1cccc(NCS(C)=O)c1 + water (O): -53.1
COc1cccc(NCSC)c1 + nitric acid (O[N+](=O)[O-]) -> COc1cc(NCSC)cc([N+](=O)[O-])c1 + water (O): -31.4
C#CCC1C=C(c2ccco2)C1 + hydrogen ([H][H]) -> C=CCC1C=C(c2ccco2)C1: -39.8
C#CCC1C=C(c2ccco2)C1 + nitric acid (O[N+](=O)[O-]) -> C#CCC1C=C(c2ccc([N+](=O)[O-])o2)C1 + water (O): -25.7
C#CCC1C=C(c2ccco2)C1 + methane (C) -> propyne (C#CC) + CC1C=C(c2ccco2)C1: 2.5
C#CCC1C=C(c2ccco2)C1 + nitric acid (O[N+](=O)[O-]) -> C#CCC1C=C(c2occc2[N+](=O)[O-])C1 + water (O): -26.7
C#CCC1C=C(c2ccco2)C1 + water (O) -> C#CCC1CC(O)(c2ccco2)C1: -11.1
C#CCC1C=C(c2ccco2)C1 + hydrogen bromide (Br) -> C#CCC1CC(Br)(c2ccco2)C1: -17.0
C#CCC1C=C(c2ccco2)C1 + hydrogen ([H][H]) -> C#CCC1CC(c2ccco2)C1: -28.6
C#CCC1C=C(c2ccco2)C1 + water (O) -> C#CCC1CC(c2ccco2)C1O: -11.3
C[Si](C)(C)C1C(=O)OCC1N + chlorine (ClCl) -> C[Si](C)(C)C1C(=O)OCC1(N)Cl + hydrogen chloride (Cl): -34.2
C[Si](C)(C)C1C(=O)OCC1N + chlorine (ClCl) -> C[Si](C)(C)C1(Cl)C(=O)OCC1N + hydrogen chloride (Cl): -27.4
CC(=O)Oc1ccc(C=O)cc1 + methanol (CO) -> COC(O)c1ccc(OC(C)=O)cc1: -8.1
CC(=O)Oc1ccc(C=O)cc1 + hydrogen cyanide (C#N) -> CC(=O)Oc1ccc(C(O)C#N)cc1: -8.7
CC(=O)Oc1ccc(C=O)cc1 + methylamine (CN) -> CN=Cc1ccc(OC(C)=O)cc1 + water (O): -5.1
CC(=O)Oc1ccc(C=O)cc1 + chlorine (ClCl) -> CC(=O)Oc1ccc(C=O)cc1Cl + hydrogen chloride (Cl): -27.7
CC(=O)Oc1ccc(C=O)cc1 + methane (C) -> ethane (CC) + O=COc1ccc(C=O)cc1: 10.4
CC(=O)Oc1ccc(C=O)cc1 + hydrogen peroxide (OO) -> CC(=O)Oc1ccc(C(=O)O)cc1 + water (O): -87.2
CC(=O)Oc1ccc(C=O)cc1 + hydroxylamine (NO) -> CC(=O)Oc1ccc(C=NO)cc1 + water (O): -12.3
CC(=O)Oc1ccc(C=O)cc1 + methane (C) -> formaldehyde (C=O) + CC(=O)Oc1ccc(C)cc1: 12.7
COc1ccc(C(C)CN)cc1 + nitric acid (O[N+](=O)[O-]) -> COc1ccc(C(C)CN)cc1[N+](=O)[O-] + water (O): -25.0
COc1ccc(C(C)CN)cc1 + nitric acid (O[N+](=O)[O-]) -> COc1ccc(C(C)CN)c([N+](=O)[O-])c1 + water (O): -27.8
COc1ccc(C(C)CN)cc1 + chlorine (ClCl) -> COc1ccc(C(C)C(N)Cl)cc1 + hydrogen chloride (Cl): -36.0
COc1ccc(C(C)CN)cc1 + chlorine (ClCl) -> COc1ccc(C(C)CN)c(Cl)c1 + hydrogen chloride (Cl): -29.2
COc1ccc(C(C)CN)cc1 + methane (C) -> ethane (CC) + COc1ccc(CCN)cc1: 3.9
COc1ccc(C(C)CN)cc1 + chlorine (ClCl) -> COc1ccc(C(C)CN)cc1Cl + hydrogen chloride (Cl): -28.0
COc1ccc(C(C)CN)cc1 + methane (C) -> ethylamine (CCN) + CCc1ccc(OC)cc1: 5.0
COc1ccc(C(C)CN)cc1 + chlorine (ClCl) -> COc1ccc(C(CN)CCl)cc1 + hydrogen chloride (Cl): -28.7
O=C(O)C1CCCC(C(F)(F)F)O1 + chlorine (ClCl) -> O=C(O)C1CCC(Cl)C(C(F)(F)F)O1 + hydrogen chloride (Cl): -26.0
O=C(O)C1CCCC(C(F)(F)F)O1 + chlorine (ClCl) -> O=C(O)C1OC(C(F)(F)F)CCC1Cl + hydrogen chloride (Cl): -28.6
O=C(O)C1CCCC(C(F)(F)F)O1 -> FC(F)(F)C1CCCCO1 + carbon dioxide (O=C=O): -6.9
O=C(O)C1CCCC(C(F)(F)F)O1 + methylamine (CN) -> CNC(=O)C1CCCC(C(F)(F)F)O1 + water (O): -10.8
O=C(O)C1CCCC(C(F)(F)F)O1 + methane (C) -> CC1CCCC(C(F)(F)F)O1 + formic acid (O=CO): 4.7
O=C(O)C1CCCC(C(F)(F)F)O1 + methanol (CO) -> COC(=O)C1CCCC(C(F)(F)F)O1 + water (O): -4.4
O=C(O)C1CCCC(C(F)(F)F)O1 + methane (C) -> CC1CCCC(C(=O)O)O1 + fluoroform (FC(F)F): 3.7
C=CC1CC1c1ccco1 + nitric acid (O[N+](=O)[O-]) -> C=CC1CC1c1occc1[N+](=O)[O-] + water (O): -29.1
C=CC1CC1c1ccco1 + hydrogen chloride (Cl) -> ClCCC1CC1c1ccco1: -15.0
C=CC1CC1c1ccco1 + hydrogen chloride (Cl) -> CC(Cl)C1CC1c1ccco1: -17.7
C=CC1CC1c1ccco1 + hydrogen ([H][H]) -> C=CCCCc1ccco1: -34.5
C=CC1CC1c1ccco1 + hydrogen ([H][H]) -> CCC1CC1c1ccco1: -30.1
C=CC1CC1c1ccco1 + nitric acid (O[N+](=O)[O-]) -> C=CC1CC1c1cc([N+](=O)[O-])co1 + water (O): -27.1
C=CC1CC1c1ccco1 + water (O) -> OCCC1CC1c1ccco1: -9.7
C=CC1CC1c1ccco1 + hydrogen ([H][H]) -> C=CCC(C)c1ccco1: -35.2